A molecule relaxed and distorted, computed positions (Å). Atoms in the order of the SMILES, hydrogens last

## COC(=O)CC(=O)C[C@H](O)C1CCC1

0.53 eV higher:
atom x y z
C1 -1.53 3.32 3.67
O2 -0.88 2.04 3.74
C3 -0.21 1.70 2.64
O4 -0.15 2.38 1.64
C5 0.47 0.37 2.82
C6 1.12 -0.16 1.55
O7 2.31 -0.36 1.52
C8 0.22 -0.44 0.38
C9 0.87 -1.27 -0.71
O10 2.00 -0.60 -1.26
C11 -0.10 -1.54 -1.83
C12 0.40 -2.22 -3.12
C13 -0.55 -1.30 -3.92
C14 -0.59 -0.35 -2.70
H15 -0.81 4.10 3.47
H16 -2.28 3.31 2.88
H17 -2.00 3.46 4.63
H18 -0.42 -0.49 3.26
H19 1.24 0.47 3.59
H20 -0.69 -0.92 0.74
H21 -0.08 0.53 -0.03
H22 1.19 -2.23 -0.28
H23 2.60 -0.46 -0.52
H24 -0.96 -2.09 -1.43
H25 1.44 -1.95 -3.30
H26 0.27 -3.29 -3.22
H27 -1.52 -1.77 -4.08
H28 -0.19 -0.89 -4.86
H29 -1.54 0.11 -2.44
H30 0.19 0.40 -2.76

Relaxed:
atom x y z
C1 -1.53 3.32 3.67
O2 -0.88 2.04 3.74
C3 -0.21 1.70 2.64
O4 -0.15 2.38 1.64
C5 0.47 0.37 2.82
C6 1.12 -0.16 1.55
O7 2.31 -0.36 1.52
C8 0.22 -0.44 0.38
C9 0.87 -1.27 -0.71
O10 2.00 -0.60 -1.26
C11 -0.10 -1.54 -1.83
C12 0.40 -2.22 -3.12
C13 -0.55 -1.30 -3.92
C14 -0.59 -0.35 -2.70
H15 -0.81 4.10 3.47
H16 -2.28 3.31 2.88
H17 -2.00 3.46 4.63
H18 -0.27 -0.35 3.19
H19 1.24 0.47 3.59
H20 -0.69 -0.92 0.74
H21 -0.08 0.53 -0.03
H22 1.19 -2.23 -0.28
H23 2.60 -0.46 -0.52
H24 -0.96 -2.09 -1.43
H25 1.44 -1.95 -3.30
H26 0.27 -3.29 -3.22
H27 -1.52 -1.77 -4.08
H28 -0.19 -0.89 -4.86
H29 -1.54 0.11 -2.44
H30 0.19 0.40 -2.76